Calculated isomers (isolated molecules, 298.15 K)

C19H31NO (±1.3 kJ/mol)

isomer: ΔH relative to the lowest isomer listed (kJ/mol)
O=C(N[C@@]12CCC[C@@H]1CC[C@@H]1CCC[C@H]12)C1CCCCC1: 21
O=C(N[C@@]12CCC[C@@H]1CC[C@@H]1CCC[C@@H]12)C1CCCCC1: 19
O=C(N[C@@]12CCC[C@H]1CC[C@@H]1CCC[C@@H]12)C1CCCCC1: 8
O=C(N[C@@]12CCC[C@@H]1CC[C@H]1CCC[C@H]12)C1CCCCC1: 0

C8H15FO2Si (±0.9 kJ/mol)

C[Si](C)(C)[C@@H]1COC(=O)[C@@H]1CF: 9
C[Si](C)(C)[C@@H]1COC(=O)[C@H]1CF: 0

C12H24BN3O5SSi (±1.4 kJ/mol)

CCC[Si](C)(C)COc1nnc(/C(O)=C(\NC)SCB(O)O)o1: 0
CCC[Si](C)(C)COc1nnc(/C(O)=C(/NC)SCB(O)O)o1: 0

C5H3F5N2 (±2 kJ/mol)

FC(F)c1cc(C(F)(F)F)[nH]n1: 44
FC(F)c1cnc(C(F)(F)F)[nH]1: 0

C8H4N2 (±1.9 kJ/mol)

C#Cc1ccnc(C#C)n1: 322
C#Cc1cccnc1C#N: 167
C#Cc1cnccc1C#N: 166
C#Cc1ccncc1C#N: 163
C#Cc1cncc(C#N)c1: 162
N#Cc1ccccc1C#N: 7
N#Cc1cccc(C#N)c1: 1
N#Cc1ccc(C#N)cc1: 0

C9H17Br (±0.8 kJ/mol)

CC(C)(C)[C@@H]1CC[C@H](Br)C1: 1
CC(C)(C)[C@@H]1CC[C@@H](Br)C1: 0

C13H15NO (±1 kJ/mol)

N#Cc1ccc([C@@H]2CC[C@@H](CO)C2)cc1: 3
N#Cc1ccc([C@@H]2CC[C@H](CO)C2)cc1: 0

C10H16N8O5 (±1.4 kJ/mol)

C#CNCON[C@@H]1CC[C@](COc2nnn[nH]2)(NO)N1C(=O)O: 16
C#CNCON[C@@H]1CC[C@@](COc2nnn[nH]2)(NO)N1C(=O)O: 0